## Calculated deprotonation enthalpies (isolated molecules, 298.15 K, machine-learned potential, ±1.8 kJ/mol)

### OCN=CCC1CC1

ion formed: atom | deprotonation enthalpy (kJ/mol)
[O-]CN=CCC1CC1: O | 1530

### OCN=CCCc1ccccc1

[O-]CN=CCCc1ccccc1: O | 1526

### OCN=CCF

[O-]CN=CCF: O | 1509

### OCN=CCS

OCN=CC[S-]: S | 1441
[O-]CN=CCS: O | 1513

### OCN=CCc1ccccc1

[O-]CN=CCc1ccccc1: O | 1522

### SCC=NCBr

[S-]CC=NCBr: S | 1429